Geometry and vibrations of C=CCC(=C)CO/C=C/CF, C9H13FO (calculated, isolated molecules, Å, at the energy minimum)

Vibrational wavenumbers, cm⁻¹: 25, 51, 62, 75, 100, 145, 189, 209, 249, 332, 355, 370, 444, 457, 483, 563, 654, 666, 713, 825, 857, 919, 927, 937, 942, 951, 973, 993, 1008, 1017, 1020, 1051, 1122, 1163, 1224, 1242, 1274, 1295, 1308, 1320, 1326, 1341, 1377, 1393, 1416, 1453, 1458, 1483, 1494, 1518, 1688, 1704, 1706, 3042, 3046, 3059, 3095, 3109, 3111, 3139, 3142, 3151, 3184, 3219, 3229, 3238
Zero-point energy: 5.495 eV
Entropy at 298.15 K (vibrations below 60 cm^-1 counted as 60): 463.5 J/(mol K)
Rotational constants (GHz): 1.740, 0.537, 0.504

24
C=CCC(=C)CO/C=C/CF C9H13FO
C 1.60 -0.73 -0.71
H -1.45 -1.70 -0.39
C 3.59 -0.23 0.60
O 0.33 -1.06 -1.01
H 2.19 -0.63 -1.61
H 4.10 -0.86 1.33
C -2.57 0.74 -2.27
H -3.48 0.53 -2.80
H -0.48 1.38 -0.83
H -3.48 0.82 -0.39
C 2.15 -0.56 0.50
H -1.66 0.81 -2.85
H 4.09 -0.32 -0.37
H -1.40 1.00 2.58
H 1.58 -0.62 1.41
C -0.97 0.03 0.76
C -2.55 0.91 -0.95
C -1.31 1.19 -0.15
C -1.06 0.10 2.08
H -0.81 -0.75 2.71
H -0.15 -1.96 0.79
H -1.46 2.08 0.47
C -0.58 -1.25 0.07
F 3.77 1.09 1.04